Proton affinities (computed, isolated molecules, 298.15 K, machine-learned potential, ±2 kJ/mol)

CSCS(=O)(=O)NCC1CC1

ion formed: atom | proton affinity (kJ/mol)
CSCS(=O)(=[OH+])NCC1CC1: O | 833.6
C[SH+]CS(=O)(=O)NCC1CC1: S | 825.6

C=CC1CN(OC(C)=O)CCO1

C=CC1C[NH+](OC(C)=O)CCO1: N | 926.1
C=CC1CN(OC(C)=[OH+])CCO1: O | 872.8
C=CC1CN(OC(C)=O)CC[OH+]1: O | 838.8

COB(OC#N)c1occ(C(C)(C)C)c1C#N

COB(OC#[NH+])c1occ(C(C)(C)C)c1C#N: N | 841.0
COB(OC#N)c1occ(C(C)(C)C)c1C#[NH+]: N | 812.5
C[OH+]B(OC#N)c1occ(C(C)(C)C)c1C#N: O | 728.2
COB([OH+]C#N)c1occ(C(C)(C)C)c1C#N: O | 691.1

C=CC(OCC=CCF)C(=C)C

C=CC([OH+]CC=CCF)C(=C)C: O | 868.3

NCc1ccccc1S

[NH3+]Cc1ccccc1S: N | 932.7

COc1ccc(C2C=CC=C2)cc1

C[OH+]c1ccc(C2C=CC=C2)cc1: O | 795.0